**Geometry of c1cncc(OC[C@H]2CCO[C@H]3CC[C@H]23)c1, C13H17NO2 (computed, isolated molecules, Å, at the energy minimum)**

33
c1cncc(OC[C@H]2CCO[C@H]3CC[C@H]23)c1 C13H17NO2
C -2.2228 0.0154 4.2443
C -1.6977 0.9054 5.1645
N -0.6849 1.7354 4.8790
C -0.1769 1.6866 3.6554
C -0.6405 0.8208 2.6577
O -0.0075 0.8997 1.4608
C -0.4502 0.0183 0.4380
C 0.3984 0.2484 -0.7887
C 1.8828 -0.0841 -0.5362
C 2.7621 -0.0365 -1.7943
O 2.2919 -0.8436 -2.8782
C 0.9729 -0.4365 -3.1086
C -0.0385 -1.1397 -4.0154
C -1.1093 -0.6418 -2.9874
C 0.0335 -0.6556 -1.9431
C -1.6898 -0.0367 2.9577
H -3.0406 -0.6340 4.5219
H -2.0946 0.9637 6.1687
H 0.6420 2.3564 3.4248
H -1.5050 0.2086 0.2149
H -0.3490 -1.0197 0.7751
H 0.2993 1.2957 -1.0906
H 2.3074 0.6001 0.1990
H 1.9351 -1.0905 -0.1105
H 2.8427 1.0012 -2.1413
H 3.7608 -0.3966 -1.5601
H 0.9655 0.6345 -3.3639
H -0.1177 -0.8212 -5.0510
H 0.0669 -2.2216 -3.9580
H -1.4413 0.3681 -3.2251
H -1.9706 -1.2786 -2.8090
H 0.1644 -1.6970 -1.6290
H -2.0887 -0.7248 2.2288

Rotational constants (GHz): 1.506, 0.215, 0.195